Geometry and vibrations (calculated, isolated molecules, Å, at the energy minimum)

CO/C=C(/CC(C)=O)C1CC1, C9H14O2

Frequencies (harmonic, cm-1): 21, 36, 52, 60, 106, 123, 148, 169, 248, 272, 311, 346, 400, 433, 466, 540, 586, 680, 753, 796, 815, 829, 842, 887, 913, 946, 1016, 1032, 1050, 1053, 1084, 1124, 1144, 1165, 1184, 1188, 1199, 1210, 1241, 1266, 1272, 1310, 1383, 1394, 1452, 1464, 1467, 1470, 1483, 1485, 1504, 1510, 1515, 1729, 1771, 3020, 3037, 3043, 3087, 3098, 3112, 3140, 3152, 3157, 3158, 3162, 3164, 3245, 3259
Zero-point energy: 5.813 eV
Entropy at 298.15 K (vibrations below 60 cm^-1 counted as 60): 473.8 J/(mol K)
Rotational constants (GHz): 1.602, 0.694, 0.569

25
C9H14O2
C 0.1543 0.7203 3.3004
O 0.0602 0.0081 2.0796
C 0.1851 0.8005 0.9761
C 0.4836 0.3219 -0.2364
C 0.5068 1.2719 -1.4039
C -0.5492 0.9259 -2.4436
C -1.9732 0.8373 -1.9600
O -0.2498 0.7237 -3.5998
C 0.7559 -1.0982 -0.5739
C 1.4412 -2.0563 0.3705
C -0.0089 -2.2455 0.0496
H -0.0377 0.0074 4.0952
H 1.1499 1.1485 3.4264
H -0.5897 1.5183 3.3426
H -0.0090 1.8569 1.1338
H 0.3205 2.2918 -1.0586
H 1.4720 1.2483 -1.9107
H -2.0637 0.0169 -1.2476
H -2.2501 1.7498 -1.4306
H -2.6371 0.6740 -2.8028
H 1.0078 -1.2403 -1.6169
H 2.1542 -2.7388 -0.0657
H 1.6839 -1.6882 1.3535
H -0.2898 -3.0604 -0.6000
H -0.7173 -1.9937 0.8228

CO/C=C(\CC(C)=O)C1CC1, C9H14O2

Frequencies (harmonic, cm-1): 38, 52, 60, 69, 107, 138, 150, 164, 199, 239, 327, 389, 401, 457, 490, 536, 556, 650, 776, 802, 823, 837, 868, 911, 935, 945, 1007, 1043, 1050, 1052, 1081, 1102, 1138, 1159, 1168, 1185, 1203, 1220, 1248, 1258, 1282, 1305, 1368, 1396, 1429, 1469, 1470, 1478, 1485, 1485, 1504, 1514, 1516, 1728, 1769, 3021, 3043, 3063, 3089, 3115, 3128, 3144, 3147, 3152, 3156, 3163, 3164, 3232, 3244
Zero-point energy: 5.821 eV
Entropy at 298.15 K (vibrations below 60 cm^-1 counted as 60): 473.3 J/(mol K)
Rotational constants (GHz): 1.018, 1.000, 0.553

25
C9H14O2
C -3.0854 -1.1752 0.1569
O -1.7247 -1.0967 -0.2334
C -1.0353 -0.1046 0.3999
C 0.1315 0.3542 -0.0615
C 0.7565 -0.1989 -1.3168
C 1.8167 -1.2105 -0.9170
C 1.3366 -2.6167 -0.6755
O 2.9747 -0.8855 -0.7688
C 0.9092 1.3829 0.6710
C 0.8549 2.8164 0.2115
C 0.2449 2.4182 1.5287
H -3.5127 -2.0269 -0.3618
H -3.6235 -0.2689 -0.1249
H -3.1711 -1.3261 1.2347
H -1.4783 0.2676 1.3166
H -0.0050 -0.6775 -1.9310
H 1.2424 0.6035 -1.8697
H 2.1160 -3.2022 -0.1981
H 0.4282 -2.6080 -0.0741
H 1.0770 -3.0663 -1.6353
H 1.8876 1.0527 0.9982
H 0.1733 3.0463 -0.5941
H 1.7704 3.3874 0.2216
H -0.8329 2.4167 1.5889
H 0.7489 2.7183 2.4342

O=[N+]([O-])c1ccc(NC(=S)NS)cc1, C7H7N3O2S2

Frequencies (harmonic, cm-1): 4, 39, 56, 81, 98, 142, 176, 224, 299, 316, 334, 358, 405, 420, 500, 526, 542, 546, 604, 634, 684, 693, 709, 762, 769, 834, 858, 868, 873, 942, 978, 998, 1012, 1030, 1130, 1138, 1195, 1204, 1275, 1310, 1335, 1367, 1385, 1440, 1481, 1539, 1578, 1609, 1651, 1664, 2612, 3178, 3232, 3237, 3253, 3508, 3612
Zero-point energy: 3.921 eV
Entropy at 298.15 K (vibrations below 60 cm^-1 counted as 60): 485.7 J/(mol K)
Rotational constants (GHz): 1.311, 0.228, 0.195

21
C7H7N3O2S2
O 3.1163 -2.9473 2.0206
N 1.9085 -3.0451 1.8542
O 1.2297 -3.9943 2.2171
C 1.2276 -1.9437 1.1719
C 1.9722 -0.8521 0.7489
C 1.3191 0.1804 0.1040
C -0.0632 0.1281 -0.1180
N -0.6122 1.2451 -0.7617
C -1.8219 1.4517 -1.3298
S -3.1147 0.4256 -1.4209
N -1.9490 2.7008 -1.9078
S -0.7890 3.9160 -1.9815
C -0.7949 -0.9750 0.3230
C -0.1392 -2.0150 0.9686
H 3.0358 -0.8261 0.9232
H 1.8837 1.0379 -0.2386
H 0.0390 2.0081 -0.8969
H -2.8490 2.8577 -2.3312
H -1.0573 4.5440 -0.8212
H -1.8572 -1.0190 0.1590
H -0.6844 -2.8778 1.3172

C[C@H]1C[C@](CO)(S(N)(=O)=O)[C@H](F)S1, C6H12FNO3S2

Frequencies (harmonic, cm-1): 46, 86, 106, 152, 174, 193, 236, 244, 259, 270, 278, 298, 332, 357, 374, 406, 427, 454, 480, 518, 541, 568, 620, 651, 661, 733, 814, 879, 898, 911, 939, 991, 1023, 1060, 1079, 1099, 1114, 1126, 1156, 1180, 1187, 1226, 1256, 1285, 1312, 1330, 1362, 1378, 1385, 1392, 1419, 1452, 1490, 1501, 1507, 1510, 1577, 3033, 3038, 3046, 3068, 3104, 3114, 3117, 3125, 3146, 3532, 3652, 3766
Zero-point energy: 5.334 eV
Entropy at 298.15 K (vibrations below 60 cm^-1 counted as 60): 476.7 J/(mol K)
Rotational constants (GHz): 0.966, 0.527, 0.488

25
C6H12FNO3S2
C 2.1260 -2.0442 -1.3145
C 0.8186 -1.3728 -0.9458
C 0.9338 -0.3950 0.2192
C -0.2032 0.6401 0.1181
C 0.3859 2.0692 0.1277
O -0.5424 3.0881 -0.1404
S -1.2707 0.5396 1.5626
N -1.7791 -1.0141 1.5806
O -0.4478 0.6820 2.7232
O -2.3528 1.4546 1.3432
C -0.9691 0.4338 -1.2038
F -2.0921 -0.3763 -1.0107
S 0.1786 -0.3558 -2.3156
H 2.4919 -2.6307 -0.4718
H 2.8806 -1.3005 -1.5701
H 1.9998 -2.7148 -2.1629
H 0.0594 -2.1230 -0.7226
H 0.9176 -0.9197 1.1730
H 1.8885 0.1310 0.1498
H 0.9001 2.2167 1.0816
H 1.1244 2.1055 -0.6725
H -1.2677 3.0156 0.4905
H -1.8377 -1.3454 2.5334
H -2.6182 -1.1596 1.0382
H -1.3245 1.3756 -1.6102

C[C@H]1C[C@](CO)(S(N)(=O)=O)[C@@H](F)S1, C6H12FNO3S2

Frequencies (harmonic, cm-1): 59, 83, 109, 151, 164, 204, 216, 229, 262, 281, 292, 316, 325, 340, 371, 410, 425, 452, 509, 525, 559, 561, 621, 650, 661, 740, 800, 868, 899, 916, 942, 998, 1017, 1050, 1074, 1104, 1115, 1123, 1144, 1171, 1187, 1234, 1245, 1281, 1317, 1331, 1352, 1365, 1383, 1401, 1417, 1456, 1479, 1499, 1504, 1518, 1576, 3028, 3035, 3061, 3094, 3113, 3124, 3131, 3139, 3141, 3523, 3642, 3783
Zero-point energy: 5.337 eV
Entropy at 298.15 K (vibrations below 60 cm^-1 counted as 60): 476.7 J/(mol K)
Rotational constants (GHz): 0.889, 0.571, 0.509

25
C6H12FNO3S2
C -1.1664 2.0276 1.9710
C -0.1884 1.4607 0.9558
C -0.1924 -0.0763 0.9315
C -0.1645 -0.5988 -0.5026
C -0.7121 -2.0410 -0.6115
O -0.2149 -2.8922 0.3893
S 1.5075 -0.6751 -1.1934
N 2.3187 0.6026 -0.5688
O 2.1478 -1.8252 -0.6199
O 1.3825 -0.5587 -2.6121
C -1.0050 0.3870 -1.3244
F -2.3491 0.1182 -1.0805
S -0.5762 2.0195 -0.7491
H -0.9015 1.6831 2.9718
H -2.1807 1.7005 1.7467
H -1.1489 3.1161 1.9705
H 0.8161 1.8242 1.1600
H -1.1179 -0.4425 1.3790
H 0.6292 -0.4817 1.5183
H -0.5188 -2.4328 -1.6148
H -1.7872 -1.9844 -0.4698
H 0.7325 -2.9786 0.2398
H 3.2589 0.3223 -0.3262
H 2.2742 1.4173 -1.1650
H -0.8433 0.3083 -2.3956

C[C@@H]1CC[C@@H](NC(=O)c2cnncn2)CC1, C11H16N4O

Frequencies (harmonic, cm-1): 28, 34, 52, 70, 118, 153, 193, 222, 239, 248, 284, 295, 350, 365, 411, 430, 438, 450, 490, 500, 570, 618, 662, 738, 746, 789, 801, 824, 856, 897, 914, 941, 950, 970, 986, 991, 999, 1033, 1039, 1065, 1081, 1090, 1130, 1134, 1140, 1187, 1196, 1210, 1254, 1256, 1282, 1287, 1314, 1322, 1338, 1341, 1347, 1362, 1388, 1392, 1407, 1414, 1418, 1469, 1485, 1491, 1497, 1505, 1507, 1507, 1558, 1571, 1608, 1744, 2996, 3007, 3013, 3018, 3022, 3028, 3052, 3070, 3074, 3078, 3093, 3102, 3110, 3210, 3227, 3598
Zero-point energy: 7.358 eV
Entropy at 298.15 K (vibrations below 60 cm^-1 counted as 60): 503.8 J/(mol K)
Rotational constants (GHz): 1.842, 0.203, 0.193

32
C11H16N4O
C 3.2762 -0.0166 -3.1536
C 2.4453 0.1182 -1.8871
C 1.7459 -1.1926 -1.5374
C 0.9013 -1.0631 -0.2754
C -0.1206 0.0603 -0.4218
N -0.9117 0.2179 0.7859
C -1.9749 -0.5555 1.0517
O -2.4138 -1.4316 0.3227
C -2.6393 -0.2589 2.3709
C -3.7795 -0.9690 2.7517
N -4.3869 -0.7366 3.9081
N -3.8784 0.1999 4.7121
C -2.7942 0.8514 4.3096
N -2.1316 0.6732 3.1607
C 0.5590 1.3772 -0.7644
C 1.4147 1.2367 -2.0183
H 2.6387 -0.2733 -4.0016
H 4.0262 -0.8007 -3.0503
H 3.7902 0.9150 -3.3909
H 3.1131 0.3739 -1.0557
H 1.1051 -1.4848 -2.3761
H 2.4831 -1.9881 -1.4138
H 1.5461 -0.8360 0.5793
H 0.3788 -1.9945 -0.0559
H -0.8187 -0.2091 -1.2181
H -0.6409 0.8813 1.4949
H -4.1992 -1.7291 2.1107
H -2.4174 1.6015 4.9900
H -0.1938 2.1565 -0.8949
H 1.1945 1.6756 0.0768
H 0.7678 1.0185 -2.8747
H 1.9150 2.1823 -2.2351